**Calculated heats of reaction (gas phase, 298.15 K, from a machine-learned potential, ±0.6 kcal/mol)**

reaction	type	ΔH (kcal/mol)	Gibbs energy of reaction (kcal/mol)
CS(=O)C1CN=NN1 + ClCl = CS(=O)C1NN=NC1Cl + Cl	chlorination of a saturated carbon	-26.8	-26.3
CSN1CCN=N1 + ClCl = ClCSN1CCN=N1 + Cl	chlorination of a saturated carbon	-27.4	-26.7
ClC1CN=NN1 + ClCl = ClC1N=NNC1Cl + Cl	chlorination of a saturated carbon	-26.0	-25.5
ClCN1CCN=N1 + ClCl = ClC(Cl)N1CCN=N1 + Cl	chlorination of a saturated carbon	-25.3	-24.8
FC(F)(F)C1CN=NN1 + C = CC1CN=NN1 + FC(F)F	exchange of groups with methane	5.4	3.9
FC(F)C1CN=NN1 + ClCl = FC(F)C1(Cl)CN=NN1 + Cl	chlorination of a saturated carbon	-29.4	-28.5
FC(F)N1CCN=N1 + ClCl = FC(F)N1N=NCC1Cl + Cl	chlorination of a saturated carbon	-27.7	-27.1
FCC1CN=NN1 + C = CC1CN=NN1 + CF	exchange of groups with methane	5.0	3.8
FN1CCN=N1 + ClCl = FN1CC(Cl)N=N1 + Cl	chlorination of a saturated carbon	-26.2	-25.8
N#CC1CN=NN1 + ClCl = N#CC1NN=NC1Cl + Cl	chlorination of a saturated carbon	-26.0	-25.5
N#CCC1CN=NN1 + ClCl = N#CCC1(Cl)CN=NN1 + Cl	chlorination of a saturated carbon	-30.5	-29.8
NC(=O)N1CCN=N1 + ClCl = NC(=O)N1CC(Cl)N=N1 + Cl	chlorination of a saturated carbon	-27.7	-27.5